**Deprotonation enthalpies of CCC(=O)CCO, calculated (gas phase, 298.15 K, ±1.8 kJ/mol)**

ion formed: atom, deprotonation enthalpy (kJ/mol)
- C[CH-]C(=O)CCO: C, 1493
- CCC(=O)[CH-]CO: C, 1500
- CCC(=O)CC[O-]: O, 1537